# Calculated isomers (gas phase, 298.15 K)

## C7H14F3N (±2 kJ/mol)

isomer: ΔH relative to the lowest isomer listed (kJ/mol)
C[C@H](CCN(C)C)C(F)(F)F: 0
CN(C)CC(C)(C)C(F)(F)F: 3
CN(C)C(C)(C)CC(F)(F)F: 16

## C9H10O2 (±0.9 kJ/mol)

C#C[C@H]1C[C@H](C=O)CCC1=O: 0
C#C[C@H]1C[C@@H](C=O)CCC1=O: 6

## C10H12FN7O4 (±1.3 kJ/mol)

CO[C@H]1C[C@H](F)N[C@@]1(OC(=O)n1cnnn1)[C@H](C=O)NC#N: 0
CO[C@H]1C[C@H](F)N[C@@]1(OC(=O)n1cnnn1)[C@@H](C=O)NC#N: 8
CO[C@H]1C[C@H](F)N[C@]1(OC(=O)n1cnnn1)[C@H](C=O)NC#N: 14
CO[C@H]1C[C@H](F)N[C@]1(OC(=O)n1cnnn1)[C@@H](C=O)NC#N: 16

## C15H18FP (±1.1 kJ/mol)

C#C[C@H]1C[C@]1(Cc1ccccc1F)[P@](C)CC: 0
C#C[C@H]1C[C@]1(Cc1ccccc1F)[P@@](C)CC: 1
C#C[C@H]1C[C@@]1(Cc1ccccc1F)[P@@](C)CC: 4
C#C[C@H]1C[C@@]1(Cc1ccccc1F)[P@](C)CC: 4

## C7H9NO2 (±0.8 kJ/mol)

O[C@H](c1ccco1)[C@H]1CN1: 0
O[C@H](c1ccco1)[C@@H]1CN1: 1

## C10H20ClNO2Si (±1 kJ/mol)

C[Si](C)(C)[C@H]1CN[C@H]2OC[C@](Cl)(CO)[C@H]21: 0
C[Si](C)(C)[C@H]1CN[C@H]2OC[C@@](Cl)(CO)[C@H]21: 3
C[Si](C)(C)[C@H]1CN[C@H]2OC[C@@](Cl)(CO)[C@@H]21: 43
C[Si](C)(C)[C@H]1CN[C@H]2OC[C@](Cl)(CO)[C@@H]21: 47

## C12H19N5O2Si (±4 kJ/mol)

CCO[C@H](CNc1ccccn1)[Si](C)(C)c1nnno1: 0
C=Cc1n[nH]c([Si](C)(C)COC)c1CNc1conn1: 108
CN(C)[C@]1([Si](C)(C)C)c2conc2[C@@H]1Cc1nnon1: 360

## C9H15BrClN3O (±1 kJ/mol)

COc1nnc([C@H](C)[C@@H](Cl)Br)n1C(C)C: 0
COc1nnc([C@H](C)[C@H](Cl)Br)n1C(C)C: 1